A distorted molecule: calculated positions (Å) and forces (eV/Å, ±0.009); atoms in the order of the SMILES, hydrogens last

C=C[C@@H]1N[C@H]1C#CC

Energy above the relaxed shape: 4.473 eV

atom x y z Fx Fy Fz
C1 1.131 0.514 -3.197 0.543 -1.917 -0.368
C2 -0.008 0.615 -2.406 3.446 2.634 -6.063
C3 -0.198 -0.126 -1.274 2.850 -0.972 2.300
N4 -1.519 -0.250 -0.909 -4.475 -6.201 1.051
C5 -0.759 0.496 -0.050 -0.883 6.112 1.128
C6 -0.529 0.075 1.270 3.433 -2.472 8.785
C7 -0.113 -0.258 2.502 -5.799 6.762 -19.132
C8 0.213 -0.659 3.623 0.183 -2.630 15.329
H9 1.320 0.982 -4.220 -0.777 -0.190 1.781
H10 1.947 -0.339 -3.042 -1.841 1.958 0.224
H11 -0.746 1.317 -2.820 0.029 -0.377 0.795
H12 0.614 -0.800 -0.988 -0.588 -0.400 -0.364
H13 -1.585 -1.127 -0.305 -0.728 0.717 -1.882
H14 -1.221 1.545 -0.146 1.686 -0.963 0.489
H15 -0.785 -1.170 4.225 2.862 0.595 -1.480
H16 0.538 0.079 4.575 -1.076 -0.685 -2.603
H17 1.111 -1.185 3.663 1.134 -1.972 0.011

Bond to hydrogen, length, relaxed length, force on H away from its neighbour:
C1–H9 1.141 1.079 -1.804
C1–H10 1.191 1.082 -2.635
C2–H11 1.099 1.083 -0.560
C3–H12 1.093 1.083 -0.285
N4–H13 1.067 1.013 -1.610
C5–H14 1.150 1.081 -1.596
C8–H15 1.273 1.088 -3.183
C8–H16 1.248 1.089 -2.672
C8–H17 1.041 1.088 1.974